Enthalpies of isomers, computed (isolated molecules, 298.15 K)

C5H11NS (±0.7 kJ/mol)

| isomer | enthalpy above the lowest of these (kJ/mol) |
| --- | --- |
| CC(C)[N@@]1C[C@@H]1S | 0.0 |
| CC(C)[N@@]1C[C@H]1S | 1.0 |

C8H7NO (±0.8 kJ/mol)

| isomer | enthalpy above the lowest of these (kJ/mol) |
| --- | --- |
| N#C/C=C/C=C/C=C/C=O | 0.0 |
| N#C/C=C/C=C\C=C\C=O | 7.4 |
| N#C/C=C/C=C/C=C\C=O | 11.3 |
| N#C/C=C/C=C\C=C/C=O | 20.2 |

C6H14NO3P (±2 kJ/mol)

| isomer | enthalpy above the lowest of these (kJ/mol) |
| --- | --- |
| CP(C)(=O)CC(=O)NCCO | 0.0 |
| COP(=O)(C/C=C/CN)OC | 40.9 |
| CP(C)C[C@@](N)(O)CC(=O)O | 108.5 |
| CP(C)COC(=O)OCCN | 191.3 |
| CP(C)COCOCC(N)=O | 226.1 |
| C[C@@H](CC[N+](=O)[O-])P(C)(C)=O | 299.3 |

C16H26F3NO2S (±1.4 kJ/mol)

| isomer | enthalpy above the lowest of these (kJ/mol) |
| --- | --- |
| CCN1CS[C@@H]2CC[C@@H]3CC[C@@H](OC(F)(F)F)[C@H](OC)C[C@]32C1 | 0.0 |
| CCN1CS[C@@H]2CC[C@@H]3CC[C@@H](OC(F)(F)F)[C@@H](OC)C[C@]32C1 | 3.8 |
| CCN1CS[C@@H]2CC[C@@H]3CC[C@H](OC(F)(F)F)[C@@H](OC)C[C@]32C1 | 3.8 |
| CCN1CS[C@@H]2CC[C@@H]3CC[C@@H](OC(F)(F)F)[C@H](OC)C[C@@]32C1 | 4.3 |

C16H16O (±1.1 kJ/mol)

| isomer | enthalpy above the lowest of these (kJ/mol) |
| --- | --- |
| COc1ccc(/C=C/c2cccc(C)c2)cc1 | 0.0 |
| COc1ccc(/C=C\c2cccc(C)c2)cc1 | 12.2 |

C16H32N2O4S (±1.4 kJ/mol)

| isomer | enthalpy above the lowest of these (kJ/mol) |
| --- | --- |
| CN(C)[C@@H]1CCOC[C@@H]1NS(=O)(=O)[C@H]1CCC[C@@H](CCO)CC1 | 0.0 |
| CN(C)[C@@H]1CCOC[C@@H]1NS(=O)(=O)[C@H]1CCC[C@H](CCO)CC1 | 6.2 |
| CN(C)[C@@H]1CCOC[C@@H]1NS(=O)(=O)[C@@H]1CCC[C@@H](CCO)CC1 | 7.2 |
| CN(C)[C@@H]1CCOC[C@H]1NS(=O)(=O)[C@@H]1CCC[C@@H](CCO)CC1 | 12.1 |

C11H10O (±0.9 kJ/mol)

| isomer | enthalpy above the lowest of these (kJ/mol) |
| --- | --- |
| C#C[C@@H]1O[C@@H]1Cc1ccccc1 | 0.0 |
| C#C[C@@H]1O[C@H]1Cc1ccccc1 | 2.6 |

C4H8FP (±1.2 kJ/mol)

| isomer | enthalpy above the lowest of these (kJ/mol) |
| --- | --- |
| CP(C)/C=C/F | 0.0 |
| C=C(C)[P@@H]CF | 41.8 |